# Torsional energies, computed (gas phase, the rest relaxed at each angle, atoms numbered as in the SMILES, hydrogens last, machine-learned potential, ±0.1 kcal/mol)

## CC#Cc1cccc(SC)c1

C7-C8-S9-C10 angle (degrees)  torsional energy (kcal/mol)
0                             0.2
30                            0.7
60                            1.2
90                            1.2
120                           1.1
150                           0.6
180                           0.0
210                           0.6
240                           1.1
270                           1.2
300                           1.2
330                           0.7

## C#CC(=C)/C=C/N

C2-C3-C5-C6 angle (degrees)  torsional energy (kcal/mol)
0                            0.0
30                           1.7
60                           5.7
90                           6.8
120                          4.2
150                          3.2
180                          4.0
210                          3.2
240                          4.2
270                          6.8
300                          5.7
330                          1.7